# Calculated conformers of C1CN[C@@]23SCCC[C@@H]2SC[C@@H]3C1 (isolated molecules, atoms numbered as in the SMILES, hydrogens last, ±0.1 kcal/mol)

{"conformer": "1", "shape": "S5 on C4 axial; C9 on C4 equatorial; C11 on C12 equatorial; N3 on C4 axial; C12 on C4 equatorial; S10 on C9 axial", "energy_above_the_lowest_kcal_per_mol": 0.00}
{"conformer": "2", "shape": "S5 on C4 axial; C9 on C4 equatorial; C11 on C12 equatorial; N3 on C4 axial; C12 on C4 equatorial; S10 on C9 axial", "energy_above_the_lowest_kcal_per_mol": 1.60}
{"conformer": "3", "shape": "differs in other angles", "energy_above_the_lowest_kcal_per_mol": 5.07}
{"conformer": "4", "shape": "differs in other angles", "energy_above_the_lowest_kcal_per_mol": 7.59}